Reaction energies (calculated, gas phase, 298.15 K, from a machine-learned potential, ±0.7 kcal/mol)

{"reaction": "Fc1ccc(CN=C=S)cc1 + O[N+](=O)[O-] -> O=[N+]([O-])c1cc(F)ccc1CN=C=S + O", "heat_of_reaction_kcal_per_mol": -26.6, "gibbs_energy_of_reaction_kcal_per_mol": -24.5, "log10_k": 18.0}
{"reaction": "N#CCCN=C=S + ClCl -> N#CCC(Cl)N=C=S + Cl", "heat_of_reaction_kcal_per_mol": -26.7, "gibbs_energy_of_reaction_kcal_per_mol": -25.8, "log10_k": 18.9}
{"reaction": "N#CCN=C=S + C -> CC#N + CN=C=S", "heat_of_reaction_kcal_per_mol": -5.0, "gibbs_energy_of_reaction_kcal_per_mol": -6.2, "log10_k": 4.6}
{"reaction": "N#Cc1ccc(CN=C=S)cc1 + ClCl -> N#Cc1ccc(CN=C=S)cc1Cl + Cl", "heat_of_reaction_kcal_per_mol": -27.0, "gibbs_energy_of_reaction_kcal_per_mol": -26.2, "log10_k": 19.2}